Bond dissociation enthalpies, calculated (isolated molecules, 298.15 K, some bonds left out, ±0.5 kcal/mol)

COc1ccc(CN(C=O)C[Si](C)(C)C)cc1

bond: radicals formed, bond dissociation enthalpy (kcal/mol)
C-H: COc1[c]cc(CN(C=O)C[Si](C)(C)C)cc1 + [H] (hydrogen atom), 112.6
C-H: COc1c[c]c(CN(C=O)C[Si](C)(C)C)cc1 + [H] (hydrogen atom), 112.6
C-O: C[O] (methoxy radical) + C[Si](C)(C)CN(C=O)Cc1cc[c]cc1, 102.3
C-H: [CH2][Si](C)(C)CN(C=O)Cc1ccc(OC)cc1 + [H] (hydrogen atom), 101.2
C-H: [CH2]Oc1ccc(CN(C=O)C[Si](C)(C)C)cc1 + [H] (hydrogen atom), 98.0
C-C: COc1cc[c]cc1 + [CH2]N(C=O)C[Si](C)(C)C, 97.1
C-H: COc1ccc(CN([C]=O)C[Si](C)(C)C)cc1 + [H] (hydrogen atom), 94.3
C-Si: COc1ccc(CN(C=O)C[Si](C)C)cc1 + [CH3] (methyl radical), 92.9
C-N: COc1ccc(C[N]C[Si](C)(C)C)cc1 + [CH]=O (formyl radical), 91.9
C-N: COc1ccc(C[N]C=O)cc1 + [CH2][Si](C)(C)C, 90.8
C-H: COc1ccc(CN([CH][Si](C)(C)C)C=O)cc1 + [H] (hydrogen atom), 88.7
C-H: COc1ccc([CH]N(C=O)C[Si](C)(C)C)cc1 + [H] (hydrogen atom), 85.0
C-Si: [CH2]N(C=O)Cc1ccc(OC)cc1 + C[Si](C)C, 83.1
C-N: [CH2]c1ccc(OC)cc1 + C[Si](C)(C)C[N]C=O, 75.2
C-O: [CH3] (methyl radical) + C[Si](C)(C)CN(C=O)Cc1ccc([O])cc1, 65.4

N#CCC(=O)OCCl

C-C: [C]#N + [CH2]C(=O)OCCl, 111.8
C-H: N#CCC(=O)O[CH]Cl + [H] (hydrogen atom), 99.0
C-O: N#CC[C]=O + [O]CCl, 96.4
C-H: N#C[CH]C(=O)OCCl + [H] (hydrogen atom), 90.8
C-O: N#CCC([O])=O + [CH2]Cl, 87.6
C-C: [CH2]C#N + O=[C]OCCl, 82.8
C-Cl: [CH2]OC(=O)CC#N + [Cl] (chlorine atom), 82.3

NCOC(=O)CO

O-H: NCOC(=O)C[O] + [H] (hydrogen atom), 109.7
N-H: [NH]COC(=O)CO + [H] (hydrogen atom), 103.9
C-O: NC[O] + O=[C]CO, 101.0
C-H: N[CH]OC(=O)CO + [H] (hydrogen atom), 96.9
C-N: [NH2] (amino radical) + [CH2]OC(=O)CO, 91.3
C-O: [CH2]C(=O)OCN + [OH] (hydroxyl radical), 91.2
C-O: [CH2]N + [O]C(=O)CO, 90.6
C-C: NCO[C]=O + [CH2]O, 89.7
C-H: NCOC(=O)[CH]O + [H] (hydrogen atom), 84.8

CC(C)C1CS1

C-H: [CH2]C(C)C1CS1 + [H] (hydrogen atom), 101.9
C-H: CC(C)C1[CH]S1 + [H] (hydrogen atom), 101.3
C-H: CC(C)[C]1CS1 + [H] (hydrogen atom), 100.5
C-C: C[CH]C (isopropyl radical) + [CH]1CS1, 91.7

CS(=O)N1C(=O)CC(=O)NC1=O

N-H: CS(=O)N1C(=O)CC(=O)[N]C1=O + [H] (hydrogen atom), 119.8
C-H: [CH2]S(=O)N1C(=O)CC(=O)NC1=O + [H] (hydrogen atom), 101.8
C-H: CS(=O)N1C(=O)[CH]C(=O)NC1=O + [H] (hydrogen atom), 91.9
N-S: C[S]=O + O=C1CC(=O)NC(=O)[N]1, 62.8
C-S: [CH3] (methyl radical) + O=[S]N1C(=O)CC(=O)NC1=O, 53.9

N#CC1CCC1c1ccc(N)cc1

C-C: [C]#N + Nc1ccc(C2[CH]CC2)cc1, 122.8
C-H: N#CC1CCC1c1c[c]c(N)cc1 + [H] (hydrogen atom), 113.2
C-H: N#CC1CCC1c1[c]cc(N)cc1 + [H] (hydrogen atom), 111.7
C-C: N#CC1[CH]CC1 + Nc1cc[c]cc1, 106.5
C-N: N#CC1CCC1c1cc[c]cc1 + [NH2] (amino radical), 104.4
C-H: N#CC1[CH]CC1c1ccc(N)cc1 + [H] (hydrogen atom), 101.8
C-H: N#CC1C[CH]C1c1ccc(N)cc1 + [H] (hydrogen atom), 100.7
C-H: N#C[C]1CCC1c1ccc(N)cc1 + [H] (hydrogen atom), 92.7
N-H: N#CC1CCC1c1ccc([NH])cc1 + [H] (hydrogen atom), 90.8
C-H: N#CC1CC[C]1c1ccc(N)cc1 + [H] (hydrogen atom), 87.1

CSC1C=N1

C-H: CS[C]1C=N1 + [H] (hydrogen atom), 98.0
C-H: CSC1[C]=N1 + [H] (hydrogen atom), 96.0
C-H: [CH2]SC1C=N1 + [H] (hydrogen atom), 94.8
C-S: C[S] + [CH]1C=N1, 77.6
C-S: [CH3] (methyl radical) + [S]C1C=N1, 70.1

N#Cc1ccc2c(C#N)c[nH]c2c1

C-C: N#Cc1ccc2[c]c[nH]c2c1 + [C]#N, 141.8
C-C: [C]#N + N#Cc1c[nH]c2c[c]ccc12, 133.8
C-H: N#Cc1ccc2c(C#N)[c][nH]c2c1 + [H] (hydrogen atom), 121.0
C-H: N#Cc1[c]c2[nH]cc(C#N)c2cc1 + [H] (hydrogen atom), 115.8
C-H: N#Cc1[c]cc2c(C#N)c[nH]c2c1 + [H] (hydrogen atom), 115.2
C-H: N#Cc1c[c]c2c(C#N)c[nH]c2c1 + [H] (hydrogen atom), 115.1
N-H: N#CC1=C[N]c2cc(C#N)ccc21 + [H] (hydrogen atom), 94.7